## Geometry, calculated (isolated molecules, Å, at the energy minimum)

### O[C@@H]1C=C[C@H](Br)C=C1, C6H7BrO

15
O[C@@H]1C=C[C@H](Br)C=C1 C6H7BrO
O 1.8110 1.4318 -0.8326
C 1.1175 0.1816 -0.8276
C -0.2903 0.3593 -1.3042
C -1.3624 0.0231 -0.5858
C -1.2590 -0.5878 0.7639
Br -2.1787 0.6156 2.0508
C 0.1299 -0.7994 1.2452
C 1.1982 -0.4607 0.5221
H 1.3514 2.0114 -0.2186
H 1.6694 -0.4243 -1.5490
H -0.4085 0.8133 -2.2796
H -2.3599 0.1966 -0.9665
H -1.8562 -1.4927 0.8448
H 0.2433 -1.2432 2.2250
H 2.1943 -0.6247 0.9121

Rotational constants (GHz): 3.129, 0.754, 0.725

### O[C@@H]1C=C[C@@H](Br)C=C1, C6H7BrO

15
O[C@@H]1C=C[C@@H](Br)C=C1 C6H7BrO
O -2.4668 -0.3342 -0.4448
C -1.1357 -0.7646 -0.1538
C -0.6769 -0.2181 1.1612
C 0.4732 0.4368 1.3290
C 1.4226 0.6790 0.2142
Br 3.1212 -0.2699 0.6198
C 0.9414 0.2309 -1.1162
C -0.2096 -0.4238 -1.2785
H -2.4473 0.6243 -0.5114
H -1.2236 -1.8513 -0.0790
H -1.3494 -0.3652 1.9965
H 0.7564 0.8140 2.3024
H 1.7530 1.7145 0.1915
H 1.5738 0.4546 -1.9647
H -0.5320 -0.7271 -2.2661

Rotational constants (GHz): 4.109, 0.697, 0.640

### C/C=C/c1cccc(Cl)c1, C9H9Cl

19
C/C=C/c1cccc(Cl)c1 C9H9Cl
C 2.0912 -2.7751 -0.6795
C 1.0016 -1.8528 -0.2408
C 1.0139 -0.5321 -0.4485
C -0.0243 0.4247 -0.0464
C 0.0334 1.7323 -0.5347
C -0.9343 2.6686 -0.1908
C -1.9802 2.3224 0.6537
C -2.0291 1.0234 1.1463
Cl -3.3164 0.5739 2.2165
C -1.0734 0.0794 0.8126
H 2.5285 -3.2941 0.1745
H 1.7057 -3.5409 -1.3532
H 2.8827 -2.2318 -1.1923
H 0.1584 -2.3078 0.2669
H 1.8583 -0.1022 -0.9780
H 0.8442 2.0134 -1.1931
H -0.8751 3.6745 -0.5811
H -2.7396 3.0364 0.9343
H -1.1454 -0.9122 1.2337

Rotational constants (GHz): 1.995, 0.619, 0.474

### C/C=C\c1cccc(Cl)c1, C9H9Cl

19
C/C=C\c1cccc(Cl)c1 C9H9Cl
C 2.1400 -0.9328 -1.4410
C 1.0183 -0.2791 -2.1853
C -0.1198 0.2134 -1.6782
C -0.5165 0.2686 -0.2621
C -1.8564 0.0598 0.0801
C -2.2694 0.1090 1.4040
C -1.3576 0.3788 2.4185
C -0.0331 0.6063 2.0739
Cl 1.1164 0.9701 3.3189
C 0.3961 0.5595 0.7553
H 2.9846 -0.2515 -1.3213
H 1.8349 -1.2687 -0.4530
H 2.5038 -1.7938 -1.9999
H 1.1336 -0.2255 -3.2616
H -0.8573 0.5931 -2.3761
H -2.5741 -0.1487 -0.7017
H -3.3074 -0.0603 1.6524
H -1.6639 0.4247 3.4525
H 1.4276 0.7772 0.5246

Rotational constants (GHz): 1.693, 0.787, 0.559

### Sc1ccc(Br)s1, C4H3BrS2

10
Sc1ccc(Br)s1 C4H3BrS2
S 2.5639 -0.6593 0.8135
C 0.9775 -0.1513 0.2671
C -0.0543 -0.9515 -0.1415
C -1.1844 -0.2163 -0.5918
C -0.9711 1.1294 -0.5138
Br -2.1761 2.4769 -0.9794
S 0.5861 1.5201 0.0853
H 2.3604 -0.4662 2.1233
H 0.0011 -2.0287 -0.1142
H -2.1032 -0.6531 -0.9487

Rotational constants (GHz): 4.908, 0.527, 0.478

### N#C[C@H]1CSC[C@H]1[C@H](CN)O[C@@H](N)CCO, C10H19N3O2S

35
N#C[C@H]1CSC[C@H]1[C@H](CN)O[C@@H](N)CCO C10H19N3O2S
N -1.2594 -2.5779 -1.7461
C -0.3143 -2.4737 -1.0869
C 0.8679 -2.2684 -0.2442
C 1.8815 -3.3964 -0.4296
S 2.7676 -3.0246 -1.9750
C 2.2440 -1.2783 -2.0083
C 1.6011 -0.9812 -0.6546
C 0.7277 0.2672 -0.6619
C 1.5469 1.4944 -1.0652
N 0.8672 2.7751 -0.9917
O 0.2073 0.4455 0.6501
C -1.1740 0.8221 0.7279
N -2.0918 -0.2876 0.6695
C -1.3467 1.5826 2.0282
C -2.7313 2.1996 2.1744
O -3.7514 1.2458 2.3792
H 0.5338 -2.2025 0.7908
H 2.5732 -3.4005 0.4102
H 1.4094 -4.3719 -0.5101
H 3.1131 -0.6525 -2.1911
H 1.5271 -1.1355 -2.8178
H 2.3878 -0.8335 0.0906
H -0.0969 0.1247 -1.3730
H 2.4208 1.5411 -0.4116
H 1.9132 1.3608 -2.0838
H 0.0806 2.8133 -1.6256
H 0.5177 2.9321 -0.0564
H -1.4064 1.4739 -0.1178
H -1.8756 -0.9600 1.3953
H -2.0695 -0.7655 -0.2219
H -0.5933 2.3710 2.0673
H -1.1551 0.9070 2.8651
H -2.7444 2.8577 3.0412
H -2.9469 2.8165 1.2926
H -3.6310 0.5794 1.6899

Rotational constants (GHz): 0.817, 0.258, 0.217